Calculated conformers of CO[C@@]12CCNCCC[C@H]1C[C@H](F)CC2 (isolated molecules, atoms numbered as in the SMILES, hydrogens last, ±0.4 kJ/mol)

conformer: shape | ΔE (kJ/mol)
1: C1-O2-C3-C4 59°; O2 on C3 axial; C4 on C3 equatorial; C9 on C10 equatorial; F13 on C12 axial | 0.0
2: C1-O2-C3-C4 69°; O2 on C3 axial; C4 on C3 equatorial; C9 on C10 equatorial; F13 on C12 axial | 6.2
3: C1-O2-C3-C4 64°; O2 on C3 axial; C4 on C3 equatorial; C9 on C10 equatorial; F13 on C12 axial | 9.2
4: C1-O2-C3-C4 60° | 18.0